**Calculated acidities of CC(=O)Oc1cccc(C(=O)NCCl)c1 (isolated molecules, 298.15 K, machine-learned potential, ±0.6 kcal/mol)**

| ion formed | atom | deprotonation enthalpy (kcal/mol) |
| --- | --- | --- |
| CC(=O)Oc1cccc(C(=O)[N-]CCl)c1 | N | 340.3 |
| [CH2-]C(=O)Oc1cccc(C(=O)NCCl)c1 | C | 353.2 |